# Computed geometry of Cc1ccc(/C=C\[C@@H]2C[C@@H]2P(C)C)cc1, C14H19P (isolated molecules, Å, at the energy minimum)

Rotational constants (GHz): 1.135, 0.242, 0.225

34
C14H19P
H -1.84 -1.39 2.06
C -1.06 3.85 -0.32
H -1.31 -0.90 -0.93
H -2.02 -3.42 0.71
H 1.25 2.12 -2.06
H 0.41 -2.61 -1.03
H 0.53 0.35 -0.52
H -0.11 4.53 -3.22
H -1.50 4.84 -0.25
P 0.81 -2.96 1.41
C 2.12 -1.69 1.26
C -1.22 -1.50 -0.03
H -2.23 3.07 1.30
H 2.90 -1.88 2.00
C -0.09 3.60 -1.28
C -0.14 -2.57 -0.09
C -1.40 0.54 1.43
C -0.94 1.56 0.48
H 0.06 5.66 -1.89
C -1.60 -2.94 -0.17
C 1.73 -4.42 0.79
H -1.72 0.92 2.40
C 0.35 4.68 -2.25
H 2.24 -4.21 -0.15
C 0.06 1.32 -0.47
H 1.70 -0.70 1.46
H -1.99 -3.28 -1.11
H 1.43 4.67 -2.39
H 2.46 -4.73 1.53
H 2.58 -1.68 0.26
C -1.50 -0.78 1.23
C 0.47 2.33 -1.34
C -1.47 2.85 0.55
H 1.04 -5.25 0.64